# Calculated reaction energies (isolated molecules, 298.15 K, ±0.7 kcal/mol)

reaction: type, reaction enthalpy (kcal/mol)
CN(C)C1CCN(C#N)C1 + O ⇌ CN(C)C1CCN(C(N)=O)C1: addition of water to the C≡N bond, -31.8
NC(=O)c1nc(O)c[nH]1 + C ⇌ Cc1nc(O)c[nH]1 + NC=O: exchange of groups with methane, 12.5
C1CC2CNSC2CS1 + ClCl ⇌ ClC1CSCC2SNCC12 + Cl: chlorination of a saturated carbon, -31.4
CC(=O)NCC(C)CN(C)C + ClCl ⇌ CC(CNC(=O)CCl)CN(C)C + Cl: chlorination of a saturated carbon, -25.2
CC(=O)Oc1ncccc1C=O + O ⇌ CC(=O)O + O=Cc1cccnc1O: hydrolysis of the C(=O)-O bond, -9.9
C=CCC1CC=CCC1 + C=CC=C ⇌ C1=CCC(CC2CC=CCC2)CC1: Diels-Alder reaction with 1,3-butadiene, -39.0